**Conformers, computed (isolated molecules, atoms numbered as in the SMILES, hydrogens last, from a machine-learned potential, ±0.4 kJ/mol)**

CSN1CC[C@@H](C=O)C1

conformer: shape, relative energy (kJ/mol)
1: C1-S2-N3-C4 -66°; C5-C6-C7-O8 108°, 0.0
2: C1-S2-N3-C4 65°; C5-C6-C7-O8 -114°, 2.2
3: C1-S2-N3-C4 -64°; C5-C6-C7-O8 -1°, 3.0
4: C1-S2-N3-C4 -65°; C5-C6-C7-O8 -127°, 4.2
5: C1-S2-N3-C4 -115°; C5-C6-C7-O8 -114°, 5.8

CSN1CC[C@@H](F)C1

1: C1-S2-N3-C4 -67°, 0.0
2: C1-S2-N3-C4 114°, 5.7
3: C1-S2-N3-C4 -110°, 9.2

Cl[C@@H]1CCN(C2CC2)C1

1: C4-N5-C6-C7 156°, 0.0
2: C4-N5-C6-C7 -158°, 9.1
3: C4-N5-C6-C7 -72°, 14.4
4: C4-N5-C6-C7 -48°, 14.7

ClN1CC[C@@H](Br)C1

1: differs in other angles, 0.0
2: differs in other angles, 0.8
3: differs in other angles, 6.0

ClN1CC[C@@H](c2ccccc2)C1

1: C4-C5-C6-C7 53°, 0.0
2: C4-C5-C6-C7 64°, 4.4
3: C4-C5-C6-C7 -46°, 4.8
4: C4-C5-C6-C7 -18°, 9.4

FC(F)(F)[C@@H]1CCN(C(F)(F)F)C1

1: F1-C2-C5-C6 -60°; C7-N8-C9-F10 -178°, 0.0
2: F1-C2-C5-C6 -65°; C7-N8-C9-F10 -178°, 1.6